## Isomers (computed, isolated molecules, 298.15 K)

### C9H18F2N2O2Si (±0.3 kcal/mol)

isomer,relative enthalpy (kcal/mol)
C[Si](C)(C)N1C[C@H]([N+](=O)[O-])CC[C@@H]1C(F)F,0.4
C[Si](C)(C)N1C[C@H]([N+](=O)[O-])CC[C@H]1C(F)F,0.0

### C10H11ClO2 (±0.6 kcal/mol)

isomer,relative enthalpy (kcal/mol)
OC/C=C/OCc1ccc(Cl)cc1,0.0
CO/C=C\OCc1ccc(Cl)cc1,11.3
ClCCO/C=C\Oc1ccccc1,8.2
COc1ccc(/C=C\OCCl)cc1,3.6

### C14H20N2O2 (±0.3 kcal/mol)

isomer,relative enthalpy (kcal/mol)
CO[C@H]1CC[C@@H]2CCO[C@]21CCc1ccnnc1,14.9
CO[C@H]1CC[C@@H]2CCO[C@@]21CCc1ccnnc1,0.0
CO[C@H]1CC[C@H]2CCO[C@@]21CCc1ccnnc1,15.0
CO[C@H]1CC[C@H]2CCO[C@]21CCc1ccnnc1,2.0

### C12H18O4 (±0.3 kcal/mol)

isomer,relative enthalpy (kcal/mol)
COc1ccc([C@H](O)[C@@H](O)CCCO)cc1,0.0
COc1ccc([C@H](O)[C@H](O)CCCO)cc1,0.7

### C5H9ClN2O3 (±0.5 kcal/mol)

isomer,relative enthalpy (kcal/mol)
CC(=O)N[C@H](NCCl)C(=O)O,0.7
CC(=O)OCNC(=O)[C@H](N)Cl,0.0
CC(=O)N[C@H](N)C(=O)OCCl,7.5

### C7H13NO4S (±0.2 kcal/mol)

isomer,relative enthalpy (kcal/mol)
C[C@H]1CC[C@@]([N+](=O)[O-])(S(C)(=O)=O)C1,0.0
C[C@H]1CC[C@]([N+](=O)[O-])(S(C)(=O)=O)C1,0.1

### C14H22N4 (±0.3 kcal/mol)

isomer,relative enthalpy (kcal/mol)
c1cc(C[C@H]2C[C@H]3CCCCN[C@@H]3CN2)cnn1,0.0
c1cc(C[C@H]2C[C@@H]3CCCCN[C@@H]3CN2)cnn1,1.2
c1cc(C[C@H]2C[C@@H]3CCCCN[C@H]3CN2)cnn1,5.9
c1cc(C[C@H]2C[C@H]3CCCCN[C@H]3CN2)cnn1,2.6

### C5H9Br (±0.16 kcal/mol)

isomer,relative enthalpy (kcal/mol)
CC(C)/C=C/Br,0.4
CC(C)/C=C\Br,0.0